Bond lengths and angles, computed (isolated molecules, atoms numbered as in the SMILES, hydrogens last)

Fc1ccc([C@H]2C=CC2)cc1:

bond	length (Å)
F1-C2	1.345
C2:C3	1.384
C3:C4	1.389
C4:C5	1.397
C5-C6	1.501
C6-C7	1.518
C7=C8	1.339
C8-C9	1.512
C5:C10	1.393
C10:C11	1.392
C11:C2	1.381
C9-C6	1.574

angle	value (degrees)
F1-C2-C3	118.8
F1-C2-C11	119.0
C3-C2-C11	122.2
C2-C3-C4	118.5
C3-C4-C5	121.2
C4-C5-C6	120.7
C4-C5-C10	118.5
C6-C5-C10	120.8
C5-C6-C7	118.1
C5-C6-C9	116.8
C7-C6-C9	85.2
C6-C7-C8	94.6
C7-C8-C9	94.3
C8-C9-C6	85.9

CCO[C@]12CCC[C@H](/N=N/[C@H]3OCCC[C@@H]3C(C)(C)C)[C@H]1CCC2:

bond	length (Å)
C1-C2	1.510
C2-O3	1.415
O3-C4	1.428
C4-C5	1.526
C5-C6	1.530
C6-C7	1.538
C7-C8	1.521
C8-N9	1.465
N9=N10	1.238
N10-C11	1.477
C11-O12	1.404
O12-C13	1.425
C13-C14	1.515
C14-C15	1.524
C15-C16	1.536
C16-C17	1.556
C17-C18	1.531
C17-C19	1.533
C17-C20	1.529
C8-C21	1.530
C21-C22	1.541
C22-C23	1.531
C23-C24	1.525
C21-C4	1.553
C24-C4	1.536
C16-C11	1.536

angle	value (degrees)
C1-C2-O3	107.5
C2-O3-C4	115.6
O3-C4-C5	111.0
O3-C4-C21	106.0
O3-C4-C24	113.1
C5-C4-C21	110.6
C5-C4-C24	111.4
C21-C4-C24	104.4
C4-C5-C6	112.1
C5-C6-C7	112.1
C6-C7-C8	110.5
C7-C8-N9	109.3
C7-C8-C21	109.7
N9-C8-C21	106.9

O=C(C[SiH3])Oc1ccccc1:

bond	length (Å)
O1=C2	1.199
C2-C3	1.492
C3-Si4	1.885
C2-O5	1.364
O5-C6	1.393
C6:C7	1.385
C7:C8	1.391
C8:C9	1.390
C9:C10	1.391
C10:C11	1.390
C11:C6	1.386

angle	value (degrees)
O1-C2-C3	125.9
O1-C2-O5	124.0
C3-C2-O5	110.1
C2-C3-Si4	111.3
C2-O5-C6	117.8
O5-C6-C7	117.1
O5-C6-C11	121.1
C7-C6-C11	121.7
C6-C7-C8	119.1
C7-C8-C9	120.2
C8-C9-C10	119.9
C9-C10-C11	120.5
C10-C11-C6	118.7